Conformers (computed, gas phase, atoms numbered as in the SMILES, hydrogens last, machine-learned potential, ±0.4 kJ/mol):

CS(=O)(=O)c1cc(OC(F)(F)F)[nH]n1

conformer: shape, relative energy (kJ/mol)
- 1: C1-S2-C5-C6 -130°; C6-C7-O8-C9 -69°; C7-O8-C9-F10 65°, 0.0
- 2: C1-S2-C5-C6 -130°; C6-C7-O8-C9 -8°; C7-O8-C9-F10 -59°, 0.5
- 3: C1-S2-C5-C6 132°; C6-C7-O8-C9 20°; C7-O8-C9-F10 58°, 0.6
- 4: C1-S2-C5-C6 146°; C6-C7-O8-C9 -29°; C7-O8-C9-F10 -58°, 0.9

C1C[C@H]2C[C@H]3CCS[C@H]3C[C@H]2C1

- 1: differs in other angles, 0.0
- 2: differs in other angles, 2.4
- 3: C2 on C3 equatorial; C6 on C5 equatorial; S8 on C9 axial; C12 on C11 axial, 2.9

C1C[C@H]2C[C@H]3CCS[C@H]3C[C@@H]2C1

- 1: C2 on C3 equatorial; C6 on C5 equatorial; S8 on C9 axial; C12 on C11 equatorial, 0.0
- 2: differs in other angles, 29.5

C#CCCSC(=O)C[SiH3]

- 1: C2-C3-C4-S5 -178°; C3-C4-S5-C6 -79°; C4-S5-C6-O7 -3°; S5-C6-C8-Si9 -99°, 0.0
- 2: C2-C3-C4-S5 178°; C3-C4-S5-C6 80°; C4-S5-C6-O7 -2°; S5-C6-C8-Si9 -103°, 0.4
- 3: C2-C3-C4-S5 64°; C3-C4-S5-C6 79°; C4-S5-C6-O7 -2°; S5-C6-C8-Si9 -106°, 1.0
- 4: C2-C3-C4-S5 -176°; C3-C4-S5-C6 -79°; C4-S5-C6-O7 -1°; S5-C6-C8-Si9 -179°, 4.9